**Bond strengths of CC(C)CS(C)=O (computed, gas phase, 298.15 K, ±0.019 eV)**

bond: radicals formed | bond dissociation enthalpy (eV)
C-C: methyl radical, [CH3] + C[CH]CS(C)=O | 3.769
C-C: isopropyl radical, C[CH]C + [CH2]S(C)=O | 3.833
C-S: [CH2]C(C)C + C[S]=O | 2.372
C-S: CC(C)C[S]=O + methyl radical, [CH3] | 2.355
C-H: [CH2]C(C)CS(C)=O + hydrogen atom, [H] | 4.420
C-H: C[C](C)CS(C)=O + hydrogen atom, [H] | 4.117
C-H: CC(C)[CH]S(C)=O + hydrogen atom, [H] | 4.280
C-H: [CH2]S(=O)CC(C)C + hydrogen atom, [H] | 4.424